Isomers (computed, gas phase, 298.15 K)

C7H13NO3 (±0.9 kJ/mol):

isomer: relative enthalpy (kJ/mol)
CC(=O)C[C@@](N)(O)C[C@H]1CO1: 0.9
CC(=O)C[C@@](N)(O)C[C@@H]1CO1: 0.0

C8H7BrS (±1.9 kJ/mol):

C=Cc1c(S)cccc1Br: 17.5
S=C(Br)Cc1ccccc1: 0.0
Br/C=C\C=C\c1cccs1: 55.9

C18H30O2 (±1.3 kJ/mol):

CC[C@@H]1CC[C@@H](OC(=O)[C@H]2CC[C@@H]3CCCC[C@H]3C2)C1: 0.0
CC[C@@H]1CC[C@H](OC(=O)[C@@H]2CC[C@@H]3CCCC[C@@H]3C2)C1: 20.9
CC[C@@H]1CC[C@@H](OC(=O)[C@H]2CC[C@H]3CCCC[C@H]3C2)C1: 12.1
CC[C@@H]1CC[C@@H](OC(=O)[C@@H]2CC[C@H]3CCCC[C@H]3C2)C1: 11.1

C7H15N3O3 (±1 kJ/mol):

CN[C@@H]1NCN[C@H](O)[C@H]1C(=O)OC: 0.0
CN[C@@H]1NCN[C@H](O)[C@@H]1C(=O)OC: 12.9
CN[C@@H]1NCN[C@@H](O)[C@H]1C(=O)OC: 6.4
CN[C@@H]1NCN[C@@H](O)[C@@H]1C(=O)OC: 14.7